Bond strengths, calculated (gas phase, 298.15 K, from a machine-learned potential, ±0.6 kcal/mol)

CCC1CCCC(Cc2ccccc2)N1:

{"bond": "C-H", "radicals_formed": "CCC1CCCC(Cc2cc[c]cc2)N1 + hydrogen atom, [H]", "bond_dissociation_enthalpy_kcal_per_mol": 112.8}
{"bond": "C-H", "radicals_formed": "CCC1CCCC(Cc2[c]cccc2)N1 + hydrogen atom, [H]", "bond_dissociation_enthalpy_kcal_per_mol": 112.4}
{"bond": "C-H", "radicals_formed": "CCC1CCCC(Cc2c[c]ccc2)N1 + hydrogen atom, [H]", "bond_dissociation_enthalpy_kcal_per_mol": 112.4}
{"bond": "C-C", "radicals_formed": "[CH2]C1CCCC(CC)N1 + phenyl radical, [c]1ccccc1", "bond_dissociation_enthalpy_kcal_per_mol": 104.7}
{"bond": "C-H", "radicals_formed": "[CH2]CC1CCCC(Cc2ccccc2)N1 + hydrogen atom, [H]", "bond_dissociation_enthalpy_kcal_per_mol": 101.4}
{"bond": "C-H", "radicals_formed": "C[CH]C1CCCC(Cc2ccccc2)N1 + hydrogen atom, [H]", "bond_dissociation_enthalpy_kcal_per_mol": 100.9}
{"bond": "C-H", "radicals_formed": "CCC1CC[CH]C(Cc2ccccc2)N1 + hydrogen atom, [H]", "bond_dissociation_enthalpy_kcal_per_mol": 100.7}
{"bond": "C-H", "radicals_formed": "CCC1[CH]CCC(Cc2ccccc2)N1 + hydrogen atom, [H]", "bond_dissociation_enthalpy_kcal_per_mol": 100.6}
{"bond": "C-H", "radicals_formed": "CCC1C[CH]CC(Cc2ccccc2)N1 + hydrogen atom, [H]", "bond_dissociation_enthalpy_kcal_per_mol": 98.9}
{"bond": "N-H", "radicals_formed": "CCC1CCCC(Cc2ccccc2)[N]1 + hydrogen atom, [H]", "bond_dissociation_enthalpy_kcal_per_mol": 95.2}
{"bond": "C-H", "radicals_formed": "CC[C]1CCCC(Cc2ccccc2)N1 + hydrogen atom, [H]", "bond_dissociation_enthalpy_kcal_per_mol": 91.5}
{"bond": "C-H", "radicals_formed": "CCC1CCC[C](Cc2ccccc2)N1 + hydrogen atom, [H]", "bond_dissociation_enthalpy_kcal_per_mol": 91.2}
{"bond": "C-C", "radicals_formed": "methyl radical, [CH3] + [CH2]C1CCCC(Cc2ccccc2)N1", "bond_dissociation_enthalpy_kcal_per_mol": 89.7}
{"bond": "C-H", "radicals_formed": "CCC1CCCC([CH]c2ccccc2)N1 + hydrogen atom, [H]", "bond_dissociation_enthalpy_kcal_per_mol": 89.6}
{"bond": "C-C", "radicals_formed": "ethyl radical, [CH2]C + [CH]1CCCC(Cc2ccccc2)N1", "bond_dissociation_enthalpy_kcal_per_mol": 82.5}
{"bond": "C-C", "radicals_formed": "CCC1CCC[CH]N1 + benzyl radical, [CH2]c1ccccc1", "bond_dissociation_enthalpy_kcal_per_mol": 72.6}

Cc1ncc(Cl)cn1:

{"bond": "C-H", "radicals_formed": "Cc1n[c]c(Cl)cn1 + hydrogen atom, [H]", "bond_dissociation_enthalpy_kcal_per_mol": 107.4}
{"bond": "C-C", "radicals_formed": "methyl radical, [CH3] + Clc1cn[c]nc1", "bond_dissociation_enthalpy_kcal_per_mol": 103.7}
{"bond": "C-Cl", "radicals_formed": "Cc1nc[c]cn1 + chlorine atom, [Cl]", "bond_dissociation_enthalpy_kcal_per_mol": 96.9}
{"bond": "C-H", "radicals_formed": "[CH2]c1ncc(Cl)cn1 + hydrogen atom, [H]", "bond_dissociation_enthalpy_kcal_per_mol": 92.1}

O=C(Cc1ccc(F)cc1)C(O)C1CC1:

{"bond": "C-F", "radicals_formed": "O=C(Cc1cc[c]cc1)C(O)C1CC1 + fluorine atom, [F]", "bond_dissociation_enthalpy_kcal_per_mol": 126.4}
{"bond": "C-H", "radicals_formed": "O=C(Cc1c[c]c(F)cc1)C(O)C1CC1 + hydrogen atom, [H]", "bond_dissociation_enthalpy_kcal_per_mol": 115.3}
{"bond": "C-H", "radicals_formed": "O=C(Cc1[c]cc(F)cc1)C(O)C1CC1 + hydrogen atom, [H]", "bond_dissociation_enthalpy_kcal_per_mol": 112.8}
{"bond": "C-H", "radicals_formed": "O=C(Cc1ccc(F)cc1)C(O)C1[CH]C1 + hydrogen atom, [H]", "bond_dissociation_enthalpy_kcal_per_mol": 108.5}
{"bond": "C-H", "radicals_formed": "O=C(Cc1ccc(F)cc1)C(O)[C]1CC1 + hydrogen atom, [H]", "bond_dissociation_enthalpy_kcal_per_mol": 107.1}
{"bond": "O-H", "radicals_formed": "[O]C(C(=O)Cc1ccc(F)cc1)C1CC1 + hydrogen atom, [H]", "bond_dissociation_enthalpy_kcal_per_mol": 105.8}
{"bond": "C-C", "radicals_formed": "[CH2]C(=O)C(O)C1CC1 + Fc1cc[c]cc1", "bond_dissociation_enthalpy_kcal_per_mol": 97.3}
{"bond": "C-O", "radicals_formed": "O=C([CH]C1CC1)Cc1ccc(F)cc1 + hydroxyl radical, [OH]", "bond_dissociation_enthalpy_kcal_per_mol": 85.4}
{"bond": "C-H", "radicals_formed": "O=C([CH]c1ccc(F)cc1)C(O)C1CC1 + hydrogen atom, [H]", "bond_dissociation_enthalpy_kcal_per_mol": 82.9}
{"bond": "C-C", "radicals_formed": "O=[C]Cc1ccc(F)cc1 + O[CH]C1CC1", "bond_dissociation_enthalpy_kcal_per_mol": 81.2}
{"bond": "C-C", "radicals_formed": "O=C([CH]O)Cc1ccc(F)cc1 + [CH]1CC1", "bond_dissociation_enthalpy_kcal_per_mol": 80.9}
{"bond": "C-H", "radicals_formed": "O=C(Cc1ccc(F)cc1)[C](O)C1CC1 + hydrogen atom, [H]", "bond_dissociation_enthalpy_kcal_per_mol": 75.8}
{"bond": "C-C", "radicals_formed": "O=[C]C(O)C1CC1 + [CH2]c1ccc(F)cc1", "bond_dissociation_enthalpy_kcal_per_mol": 74.5}

CSCCc1cccc(C(C)=O)c1:

{"bond": "C-H", "radicals_formed": "CSCCc1c[c]cc(C(C)=O)c1 + hydrogen atom, [H]", "bond_dissociation_enthalpy_kcal_per_mol": 112.6}
{"bond": "C-H", "radicals_formed": "CSCCc1[c]ccc(C(C)=O)c1 + hydrogen atom, [H]", "bond_dissociation_enthalpy_kcal_per_mol": 112.6}
{"bond": "C-H", "radicals_formed": "CSCCc1cc[c]c(C(C)=O)c1 + hydrogen atom, [H]", "bond_dissociation_enthalpy_kcal_per_mol": 112.1}
{"bond": "C-H", "radicals_formed": "CSCCc1[c]c(C(C)=O)ccc1 + hydrogen atom, [H]", "bond_dissociation_enthalpy_kcal_per_mol": 112.1}
{"bond": "C-C", "radicals_formed": "[CH2]CSC + CC(=O)c1c[c]ccc1", "bond_dissociation_enthalpy_kcal_per_mol": 102.7}
{"bond": "C-C", "radicals_formed": "CSCCc1c[c]ccc1 + acetyl radical, C[C]=O", "bond_dissociation_enthalpy_kcal_per_mol": 98.1}
{"bond": "C-H", "radicals_formed": "[CH2]C(=O)c1cccc(CCSC)c1 + hydrogen atom, [H]", "bond_dissociation_enthalpy_kcal_per_mol": 96.7}
{"bond": "C-H", "radicals_formed": "[CH2]SCCc1cccc(C(C)=O)c1 + hydrogen atom, [H]", "bond_dissociation_enthalpy_kcal_per_mol": 93.7}
{"bond": "C-H", "radicals_formed": "CS[CH]Cc1cccc(C(C)=O)c1 + hydrogen atom, [H]", "bond_dissociation_enthalpy_kcal_per_mol": 93.1}
{"bond": "C-H", "radicals_formed": "CSC[CH]c1cccc(C(C)=O)c1 + hydrogen atom, [H]", "bond_dissociation_enthalpy_kcal_per_mol": 87.5}
{"bond": "C-C", "radicals_formed": "CSCCc1cccc([C]=O)c1 + methyl radical, [CH3]", "bond_dissociation_enthalpy_kcal_per_mol": 85.1}
{"bond": "C-S", "radicals_formed": "methyl radical, [CH3] + CC(=O)c1cccc(CC[S])c1", "bond_dissociation_enthalpy_kcal_per_mol": 73.9}
{"bond": "C-S", "radicals_formed": "C[S] + [CH2]Cc1cccc(C(C)=O)c1", "bond_dissociation_enthalpy_kcal_per_mol": 73.7}
{"bond": "C-C", "radicals_formed": "[CH2]SC + [CH2]c1cccc(C(C)=O)c1", "bond_dissociation_enthalpy_kcal_per_mol": 70.5}

C#CCOCC=O:

{"bond": "C-H", "radicals_formed": "[C]#CCOCC=O + hydrogen atom, [H]", "bond_dissociation_enthalpy_kcal_per_mol": 132.9}
{"bond": "C-C", "radicals_formed": "[C]#C + [CH2]OCC=O", "bond_dissociation_enthalpy_kcal_per_mol": 119.5}
{"bond": "C-H", "radicals_formed": "C#CCOC[C]=O + hydrogen atom, [H]", "bond_dissociation_enthalpy_kcal_per_mol": 88.5}
{"bond": "C-H", "radicals_formed": "C#C[CH]OCC=O + hydrogen atom, [H]", "bond_dissociation_enthalpy_kcal_per_mol": 84.7}
{"bond": "C-H", "radicals_formed": "C#CCO[CH]C=O + hydrogen atom, [H]", "bond_dissociation_enthalpy_kcal_per_mol": 83.6}
{"bond": "C-C", "radicals_formed": "C#CCO[CH2] + formyl radical, [CH]=O", "bond_dissociation_enthalpy_kcal_per_mol": 78.9}
{"bond": "C-O", "radicals_formed": "C#CC[O] + [CH2]C=O", "bond_dissociation_enthalpy_kcal_per_mol": 77.7}
{"bond": "C-O", "radicals_formed": "C#C[CH2] + [O]CC=O", "bond_dissociation_enthalpy_kcal_per_mol": 72.2}

CN=C(Cc1ccc(F)cc1)C(C)(C)C:

{"bond": "C-F", "radicals_formed": "CN=C(Cc1cc[c]cc1)C(C)(C)C + fluorine atom, [F]", "bond_dissociation_enthalpy_kcal_per_mol": 126.6}
{"bond": "C-H", "radicals_formed": "CN=C(Cc1c[c]c(F)cc1)C(C)(C)C + hydrogen atom, [H]", "bond_dissociation_enthalpy_kcal_per_mol": 115.0}
{"bond": "C-H", "radicals_formed": "CN=C(Cc1[c]cc(F)cc1)C(C)(C)C + hydrogen atom, [H]", "bond_dissociation_enthalpy_kcal_per_mol": 112.7}
{"bond": "C-H", "radicals_formed": "[CH2]C(C)(C)C(Cc1ccc(F)cc1)=NC + hydrogen atom, [H]", "bond_dissociation_enthalpy_kcal_per_mol": 101.5}
{"bond": "C-C", "radicals_formed": "[CH2]C(=NC)C(C)(C)C + Fc1cc[c]cc1", "bond_dissociation_enthalpy_kcal_per_mol": 93.2}
{"bond": "C-H", "radicals_formed": "[CH2]N=C(Cc1ccc(F)cc1)C(C)(C)C + hydrogen atom, [H]", "bond_dissociation_enthalpy_kcal_per_mol": 87.5}
{"bond": "C-H", "radicals_formed": "CN=C([CH]c1ccc(F)cc1)C(C)(C)C + hydrogen atom, [H]", "bond_dissociation_enthalpy_kcal_per_mol": 85.5}
{"bond": "C-C", "radicals_formed": "CN=[C]Cc1ccc(F)cc1 + tert-butyl radical, C[C](C)C", "bond_dissociation_enthalpy_kcal_per_mol": 82.6}
{"bond": "C-C", "radicals_formed": "CN=C(Cc1ccc(F)cc1)[C](C)C + methyl radical, [CH3]", "bond_dissociation_enthalpy_kcal_per_mol": 75.2}
{"bond": "C-C", "radicals_formed": "CN=[C]C(C)(C)C + [CH2]c1ccc(F)cc1", "bond_dissociation_enthalpy_kcal_per_mol": 72.5}
{"bond": "C-N", "radicals_formed": "methyl radical, [CH3] + CC(C)(C)C(=[N])Cc1ccc(F)cc1", "bond_dissociation_enthalpy_kcal_per_mol": 70.9}

OCc1ccc2cccnc2c1:

{"bond": "C-H", "radicals_formed": "OCc1[c]c2ncccc2cc1 + hydrogen atom, [H]", "bond_dissociation_enthalpy_kcal_per_mol": 115.0}
{"bond": "C-H", "radicals_formed": "OCc1[c]cc2cccnc2c1 + hydrogen atom, [H]", "bond_dissociation_enthalpy_kcal_per_mol": 113.8}
{"bond": "C-H", "radicals_formed": "OCc1ccc2c[c]cnc2c1 + hydrogen atom, [H]", "bond_dissociation_enthalpy_kcal_per_mol": 113.4}
{"bond": "C-H", "radicals_formed": "OCc1c[c]c2cccnc2c1 + hydrogen atom, [H]", "bond_dissociation_enthalpy_kcal_per_mol": 112.7}
{"bond": "C-H", "radicals_formed": "OCc1ccc2[c]ccnc2c1 + hydrogen atom, [H]", "bond_dissociation_enthalpy_kcal_per_mol": 112.4}
{"bond": "C-H", "radicals_formed": "OCc1ccc2cc[c]nc2c1 + hydrogen atom, [H]", "bond_dissociation_enthalpy_kcal_per_mol": 106.2}
{"bond": "O-H", "radicals_formed": "[O]Cc1ccc2cccnc2c1 + hydrogen atom, [H]", "bond_dissociation_enthalpy_kcal_per_mol": 105.5}
{"bond": "C-C", "radicals_formed": "[CH2]O + [c]1ccc2cccnc2c1", "bond_dissociation_enthalpy_kcal_per_mol": 99.7}
{"bond": "C-H", "radicals_formed": "O[CH]c1ccc2cccnc2c1 + hydrogen atom, [H]", "bond_dissociation_enthalpy_kcal_per_mol": 82.6}
{"bond": "C-O", "radicals_formed": "hydroxyl radical, [OH] + [CH2]c1ccc2cccnc2c1", "bond_dissociation_enthalpy_kcal_per_mol": 80.9}

CC(=O)C(=O)COC(F)(F)F:

{"bond": "C-F", "radicals_formed": "CC(=O)C(=O)CO[C](F)F + fluorine atom, [F]", "bond_dissociation_enthalpy_kcal_per_mol": 127.6}
{"bond": "C-O", "radicals_formed": "CC(=O)C(=O)C[O] + F[C](F)F", "bond_dissociation_enthalpy_kcal_per_mol": 103.9}
{"bond": "C-H", "radicals_formed": "[CH2]C(=O)C(=O)COC(F)(F)F + hydrogen atom, [H]", "bond_dissociation_enthalpy_kcal_per_mol": 95.1}
{"bond": "C-H", "radicals_formed": "CC(=O)C(=O)[CH]OC(F)(F)F + hydrogen atom, [H]", "bond_dissociation_enthalpy_kcal_per_mol": 87.9}
{"bond": "C-O", "radicals_formed": "[CH2]C(=O)C(C)=O + [O]C(F)(F)F", "bond_dissociation_enthalpy_kcal_per_mol": 86.7}
{"bond": "C-C", "radicals_formed": "methyl radical, [CH3] + O=[C]C(=O)COC(F)(F)F", "bond_dissociation_enthalpy_kcal_per_mol": 84.6}
{"bond": "C-C", "radicals_formed": "CC(=O)[C]=O + [CH2]OC(F)(F)F", "bond_dissociation_enthalpy_kcal_per_mol": 80.0}
{"bond": "C-C", "radicals_formed": "acetyl radical, C[C]=O + O=[C]COC(F)(F)F", "bond_dissociation_enthalpy_kcal_per_mol": 73.7}